## Calculated isomers (gas phase, 298.15 K)

### C5H13NO3S (±1.9 kJ/mol)

isomer	relative enthalpy (kJ/mol)
CCCNS(=O)(=O)COC	79
C[S@](=O)COCOCCN	165
CCCS(=O)(=O)NCCO	22
CC(C)CNS(=O)(=O)CO	24
CN(C)COCS(C)(=O)=O	113
CC(C)CS(=O)(=O)NCO	0
CCCS(=O)(=O)NCOC	55
CCCNS(=O)(=O)CCO	23

### C13H21F3N2O2S (±1.3 kJ/mol)

isomer	relative enthalpy (kJ/mol)
CC(C)[C@]1(OC(F)(F)F)C[C@H]2CCO[C@@H]2[C@@H]2NCS[C@@H]2N1	5
CC(C)[C@]1(OC(F)(F)F)C[C@H]2CCO[C@@H]2[C@@H]2NCS[C@H]2N1	36
CC(C)[C@]1(OC(F)(F)F)C[C@H]2CCO[C@@H]2[C@H]2NCS[C@@H]2N1	2
CC(C)[C@]1(OC(F)(F)F)C[C@H]2CCO[C@H]2[C@H]2NCS[C@@H]2N1	0

### C8H15NO4S (±3 kJ/mol)

isomer	relative enthalpy (kJ/mol)
CC(=O)OC1CCN(S(C)(=O)=O)CC1	0
NS(=O)(=O)[C@H](O)[C@@H]1C[C@@H]2COC[C@@H]2C1	68
COC(=O)C1CCN(S(C)(=O)=O)CC1	22
CC(=O)ON1CCC(S(C)(=O)=O)CC1	154
NS(=O)(=O)[C@H](O)[C@@H]1CC[C@@H](C=O)CC1	44
CC(=O)N[C@H]1CCC[C@@H](S(C)(=O)=O)O1	11

### C13H11F2N3 (±1.2 kJ/mol)

isomer	relative enthalpy (kJ/mol)
Cc1cc(C(F)F)c(/C=N\c2ccccc2)nn1	23
Cc1cc(C(F)F)c(/C=N/c2ccccc2)nn1	0